Electron affinities of radicals, calculated (gas phase, 298.15 K, ±2 kJ/mol)

| radical | anion | electron affinity (kJ/mol) |
| --- | --- | --- |
| ClC1C[N]C(C#Cn2ccnn2)C1 | ClC1C[N-]C(C#Cn2ccnn2)C1 | 167.9 |
| ClC1C[N]CCNC1 | ClC1C[N-]CCNC1 | 129.3 |
| ClCCOC1=NN=N[N]1 | ClCCOc1nnn[n-]1 | 377.3 |
| ClCOC1=NN=N[N]1 | ClCOc1nnn[n-]1 | 388.4 |